Effects of one substituent, calculated (gas phase, 298.15 K, ±0.5 kcal/mol)

**Bond dissociation enthalpy**

| substituent | molecule | product | bond dissociation enthalpy (kcal/mol) |
| --- | --- | --- | --- |
| hydroxymethyl | OCCC(Br)CF | OCC[CH]CF + [Br] | 69.9 |
| trifluoromethoxy | FCC(Br)COC(F)(F)F | FC[CH]COC(F)(F)F + [Br] | 70.7 |
| H | CC(Br)CF | C[CH]CF + [Br] | 71.0 |
| methyl | CCC(Br)CF | CC[CH]CF + [Br] | 71.5 |
| propargyl | C#CCCC(Br)CF | C#CCC[CH]CF + [Br] | 71.7 |
| hydroxy | OCC(Br)CF | OC[CH]CF + [Br] | 72.3 |

**Proton affinity**

| substituent | molecule | product | proton affinity (kcal/mol) |
| --- | --- | --- | --- |
| cyano | C=CC(C#N)C=O | C=CC(C#N)C=[OH+] | 176.9 |
| 4-nitrophenyl | C=CC(C=O)c1ccc([N+](=O)[O-])cc1 | C=CC(C=[OH+])c1ccc([N+](=O)[O-])cc1 | 188.2 |
| 4-cyanophenyl | C=CC(C=O)c1ccc(C#N)cc1 | C=CC(C=[OH+])c1ccc(C#N)cc1 | 188.8 |
| 4-(trifluoromethyl)phenyl | C=CC(C=O)c1ccc(C(F)(F)F)cc1 | C=CC(C=[OH+])c1ccc(C(F)(F)F)cc1 | 190.9 |
| mercapto | C=CC(S)C=O | C=CC(S)C=[OH+] | 192.4 |
| phenoxy | C=CC(C=O)Oc1ccccc1 | C=CC(C=[OH+])Oc1ccccc1 | 194.1 |
| 4-fluorophenyl | C=CC(C=O)c1ccc(F)cc1 | C=CC(C=[OH+])c1ccc(F)cc1 | 194.7 |
| formyl | C=CC(C=O)C=O | C=CC(C=O)C=[OH+] | 195.5 |
| 2-furyl | C=CC(C=O)c1ccco1 | C=CC(C=[OH+])c1ccco1 | 197.2 |
| carboxy | C=CC(C=O)C(=O)O | C=CC(C=[OH+])C(=O)O | 197.9 |
| hydroxymethyl | C=CC(C=O)CO | C=CC(C=[OH+])CO | 199.7 |
| 2-hydroxyethyl | C=CC(C=O)CCO | C=CC(C=[OH+])CCO | 208.0 |